# Enthalpies of homolysis, calculated (gas phase, 298.15 K, some bonds left out, ±3 kJ/mol)

## CC(C)c1ccc2cccc(C=O)c2c1

{"bond": "C-C", "radicals_formed": "[CH3] + C[CH]c1ccc2cccc(C=O)c2c1", "enthalpy_of_homolysis_kj_per_mol": 317.0}
{"bond": "C-C", "radicals_formed": "C[CH]C + O=Cc1cccc2cc[c]cc12", "enthalpy_of_homolysis_kj_per_mol": 423.9}
{"bond": "C-C", "radicals_formed": "CC(C)c1ccc2ccc[c]c2c1 + [CH]=O", "enthalpy_of_homolysis_kj_per_mol": 412.5}
{"bond": "C-H", "radicals_formed": "[CH2]C(C)c1ccc2cccc(C=O)c2c1 + [H]", "enthalpy_of_homolysis_kj_per_mol": 425.1}
{"bond": "C-H", "radicals_formed": "C[C](C)c1ccc2cccc(C=O)c2c1 + [H]", "enthalpy_of_homolysis_kj_per_mol": 358.0}
{"bond": "C-H", "radicals_formed": "CC(C)c1[c]cc2cccc(C=O)c2c1 + [H]", "enthalpy_of_homolysis_kj_per_mol": 468.6}
{"bond": "C-H", "radicals_formed": "CC(C)c1c[c]c2cccc(C=O)c2c1 + [H]", "enthalpy_of_homolysis_kj_per_mol": 472.0}
{"bond": "C-H", "radicals_formed": "CC(C)c1ccc2[c]ccc(C=O)c2c1 + [H]", "enthalpy_of_homolysis_kj_per_mol": 472.5}
{"bond": "C-H", "radicals_formed": "CC(C)c1ccc2c[c]cc(C=O)c2c1 + [H]", "enthalpy_of_homolysis_kj_per_mol": 474.0}
{"bond": "C-H", "radicals_formed": "CC(C)c1ccc2cc[c]c(C=O)c2c1 + [H]", "enthalpy_of_homolysis_kj_per_mol": 473.4}
{"bond": "C-H", "radicals_formed": "CC(C)c1ccc2cccc([C]=O)c2c1 + [H]", "enthalpy_of_homolysis_kj_per_mol": 377.1}
{"bond": "C-H", "radicals_formed": "CC(C)c1[c]c2c(C=O)cccc2cc1 + [H]", "enthalpy_of_homolysis_kj_per_mol": 469.2}

## CC(C)c1ccc2cccc(CN)c2c1

{"bond": "C-C", "radicals_formed": "[CH3] + C[CH]c1ccc2cccc(CN)c2c1", "enthalpy_of_homolysis_kj_per_mol": 319.2}
{"bond": "C-C", "radicals_formed": "C[CH]C + NCc1cccc2cc[c]cc12", "enthalpy_of_homolysis_kj_per_mol": 423.7}
{"bond": "C-C", "radicals_formed": "CC(C)c1ccc2ccc[c]c2c1 + [CH2]N", "enthalpy_of_homolysis_kj_per_mol": 398.5}
{"bond": "C-N", "radicals_formed": "[CH2]c1cccc2ccc(C(C)C)cc12 + [NH2]", "enthalpy_of_homolysis_kj_per_mol": 301.5}
{"bond": "C-H", "radicals_formed": "[CH2]C(C)c1ccc2cccc(CN)c2c1 + [H]", "enthalpy_of_homolysis_kj_per_mol": 425.1}
{"bond": "C-H", "radicals_formed": "C[C](C)c1ccc2cccc(CN)c2c1 + [H]", "enthalpy_of_homolysis_kj_per_mol": 360.5}
{"bond": "C-H", "radicals_formed": "CC(C)c1[c]cc2cccc(CN)c2c1 + [H]", "enthalpy_of_homolysis_kj_per_mol": 469.0}
{"bond": "C-H", "radicals_formed": "CC(C)c1c[c]c2cccc(CN)c2c1 + [H]", "enthalpy_of_homolysis_kj_per_mol": 471.5}
{"bond": "C-H", "radicals_formed": "CC(C)c1ccc2[c]ccc(CN)c2c1 + [H]", "enthalpy_of_homolysis_kj_per_mol": 473.3}
{"bond": "C-H", "radicals_formed": "CC(C)c1ccc2c[c]cc(CN)c2c1 + [H]", "enthalpy_of_homolysis_kj_per_mol": 471.2}
{"bond": "C-H", "radicals_formed": "CC(C)c1ccc2cc[c]c(CN)c2c1 + [H]", "enthalpy_of_homolysis_kj_per_mol": 470.4}
{"bond": "C-H", "radicals_formed": "CC(C)c1ccc2cccc([CH]N)c2c1 + [H]", "enthalpy_of_homolysis_kj_per_mol": 333.7}
{"bond": "N-H", "radicals_formed": "CC(C)c1ccc2cccc(C[NH])c2c1 + [H]", "enthalpy_of_homolysis_kj_per_mol": 418.1}
{"bond": "C-H", "radicals_formed": "CC(C)c1[c]c2c(CN)cccc2cc1 + [H]", "enthalpy_of_homolysis_kj_per_mol": 465.1}

## CC(C)c1ccc2cccc(CO)c2c1

{"bond": "C-C", "radicals_formed": "[CH3] + C[CH]c1ccc2cccc(CO)c2c1", "enthalpy_of_homolysis_kj_per_mol": 315.8}
{"bond": "C-C", "radicals_formed": "C[CH]C + OCc1cccc2cc[c]cc12", "enthalpy_of_homolysis_kj_per_mol": 423.4}
{"bond": "C-C", "radicals_formed": "CC(C)c1ccc2ccc[c]c2c1 + [CH2]O", "enthalpy_of_homolysis_kj_per_mol": 416.4}
{"bond": "C-O", "radicals_formed": "[CH2]c1cccc2ccc(C(C)C)cc12 + [OH]", "enthalpy_of_homolysis_kj_per_mol": 337.3}
{"bond": "C-H", "radicals_formed": "[CH2]C(C)c1ccc2cccc(CO)c2c1 + [H]", "enthalpy_of_homolysis_kj_per_mol": 424.9}
{"bond": "C-H", "radicals_formed": "C[C](C)c1ccc2cccc(CO)c2c1 + [H]", "enthalpy_of_homolysis_kj_per_mol": 360.0}
{"bond": "C-H", "radicals_formed": "CC(C)c1[c]cc2cccc(CO)c2c1 + [H]", "enthalpy_of_homolysis_kj_per_mol": 468.6}
{"bond": "C-H", "radicals_formed": "CC(C)c1c[c]c2cccc(CO)c2c1 + [H]", "enthalpy_of_homolysis_kj_per_mol": 471.7}
{"bond": "C-H", "radicals_formed": "CC(C)c1ccc2[c]ccc(CO)c2c1 + [H]", "enthalpy_of_homolysis_kj_per_mol": 473.0}
{"bond": "C-H", "radicals_formed": "CC(C)c1ccc2c[c]cc(CO)c2c1 + [H]", "enthalpy_of_homolysis_kj_per_mol": 472.1}
{"bond": "C-H", "radicals_formed": "CC(C)c1ccc2cc[c]c(CO)c2c1 + [H]", "enthalpy_of_homolysis_kj_per_mol": 471.1}
{"bond": "C-H", "radicals_formed": "CC(C)c1ccc2cccc([CH]O)c2c1 + [H]", "enthalpy_of_homolysis_kj_per_mol": 347.8}
{"bond": "O-H", "radicals_formed": "CC(C)c1ccc2cccc(C[O])c2c1 + [H]", "enthalpy_of_homolysis_kj_per_mol": 441.3}
{"bond": "C-H", "radicals_formed": "CC(C)c1[c]c2c(CO)cccc2cc1 + [H]", "enthalpy_of_homolysis_kj_per_mol": 471.5}

## CC(C)c1ccc2cccc(F)c2c1

{"bond": "C-C", "radicals_formed": "[CH3] + C[CH]c1ccc2cccc(F)c2c1", "enthalpy_of_homolysis_kj_per_mol": 316.1}
{"bond": "C-C", "radicals_formed": "C[CH]C + Fc1cccc2cc[c]cc12", "enthalpy_of_homolysis_kj_per_mol": 424.7}
{"bond": "C-F", "radicals_formed": "CC(C)c1ccc2ccc[c]c2c1 + [F]", "enthalpy_of_homolysis_kj_per_mol": 530.0}
{"bond": "C-H", "radicals_formed": "[CH2]C(C)c1ccc2cccc(F)c2c1 + [H]", "enthalpy_of_homolysis_kj_per_mol": 424.9}
{"bond": "C-H", "radicals_formed": "CC(C)c1[c]cc2cccc(F)c2c1 + [H]", "enthalpy_of_homolysis_kj_per_mol": 468.9}
{"bond": "C-H", "radicals_formed": "CC(C)c1c[c]c2cccc(F)c2c1 + [H]", "enthalpy_of_homolysis_kj_per_mol": 472.9}
{"bond": "C-H", "radicals_formed": "CC(C)c1ccc2[c]ccc(F)c2c1 + [H]", "enthalpy_of_homolysis_kj_per_mol": 476.4}
{"bond": "C-H", "radicals_formed": "CC(C)c1ccc2c[c]cc(F)c2c1 + [H]", "enthalpy_of_homolysis_kj_per_mol": 473.2}
{"bond": "C-H", "radicals_formed": "CC(C)c1ccc2cc[c]c(F)c2c1 + [H]", "enthalpy_of_homolysis_kj_per_mol": 482.6}
{"bond": "C-H", "radicals_formed": "CC(C)c1[c]c2c(F)cccc2cc1 + [H]", "enthalpy_of_homolysis_kj_per_mol": 476.8}